## Computed conformers (isolated molecules, atoms numbered as in the SMILES, hydrogens last, machine-learned potential, ±0.004 eV)

### C=CCC(=N)c1ccco1

| conformer | shape | ΔE (eV) |
| --- | --- | --- |
| 1 | C1-C2-C3-C4 -127°; C2-C3-C4-N5 -104°; C3-C4-C6-C7 1° | 0.000 |
| 2 | C1-C2-C3-C4 -117°; C2-C3-C4-N5 106°; C3-C4-C6-C7 -6° | 0.028 |
| 3 | C1-C2-C3-C4 -9°; C2-C3-C4-N5 104°; C3-C4-C6-C7 1° | 0.031 |
| 4 | C1-C2-C3-C4 -117°; C2-C3-C4-N5 -101°; C3-C4-C6-C7 -165° | 0.074 |
| 5 | C1-C2-C3-C4 114°; C2-C3-C4-N5 -112°; C3-C4-C6-C7 -170° | 0.084 |

### C=CCCC(=N)C(N)=O

| conformer | shape | ΔE (eV) |
| --- | --- | --- |
| 1 | C1-C2-C3-C4 -113°; C2-C3-C4-C5 67°; C3-C4-C5-N6 -103°; C4-C5-C7-N8 -174°; C5-C7-N8-H18 -4° | 0.000 |
| 2 | C1-C2-C3-C4 -116°; C2-C3-C4-C5 -178°; C3-C4-C5-N6 -105°; C4-C5-C7-N8 -175°; C5-C7-N8-H18 -3° | 0.005 |
| 3 | C1-C2-C3-C4 116°; C2-C3-C4-C5 61°; C3-C4-C5-N6 -104°; C4-C5-C7-N8 -176°; C5-C7-N8-H18 -177° | 0.005 |
| 4 | C1-C2-C3-C4 -118°; C2-C3-C4-C5 -178°; C3-C4-C5-N6 104°; C4-C5-C7-N8 177°; C5-C7-N8-H18 179° | 0.016 |
| 5 | C1-C2-C3-C4 3°; C2-C3-C4-C5 179°; C3-C4-C5-N6 -104°; C4-C5-C7-N8 -176°; C5-C7-N8-H18 -3° | 0.020 |

### C=CCCC(=N)CC=C

| conformer | shape | ΔE (eV) |
| --- | --- | --- |
| 1 | C1-C2-C3-C4 -123°; C2-C3-C4-C5 58°; C3-C4-C5-N6 -125°; C4-C5-C7-C8 58°; C5-C7-C8-C9 -121° | 0.000 |
| 2 | C1-C2-C3-C4 118°; C2-C3-C4-C5 63°; C3-C4-C5-N6 -102°; C4-C5-C7-C8 79°; C5-C7-C8-C9 -116° | 0.013 |
| 3 | C1-C2-C3-C4 -119°; C2-C3-C4-C5 -177°; C3-C4-C5-N6 -100°; C4-C5-C7-C8 78°; C5-C7-C8-C9 -116° | 0.015 |
| 4 | C1-C2-C3-C4 118°; C2-C3-C4-C5 -179°; C3-C4-C5-N6 -99°; C4-C5-C7-C8 77°; C5-C7-C8-C9 -115° | 0.019 |
| 5 | C1-C2-C3-C4 -113°; C2-C3-C4-C5 68°; C3-C4-C5-N6 -100°; C4-C5-C7-C8 76°; C5-C7-C8-C9 -116° | 0.023 |

### C=CCCC(=N)Cc1ccccc1

| conformer | shape | ΔE (eV) |
| --- | --- | --- |
| 1 | C1-C2-C3-C4 -2°; C2-C3-C4-C5 -72°; C3-C4-C5-N6 -5°; C4-C5-C7-C8 -73°; C5-C7-C8-C9 114° | 0.000 |
| 2 | C1-C2-C3-C4 -116°; C2-C3-C4-C5 66°; C3-C4-C5-N6 -83°; C4-C5-C7-C8 -63°; C5-C7-C8-C9 -71° | 0.023 |
| 3 | C1-C2-C3-C4 124°; C2-C3-C4-C5 -65°; C3-C4-C5-N6 -43°; C4-C5-C7-C8 -69°; C5-C7-C8-C9 109° | 0.032 |
| 4 | C1-C2-C3-C4 -118°; C2-C3-C4-C5 180°; C3-C4-C5-N6 -80°; C4-C5-C7-C8 -61°; C5-C7-C8-C9 106° | 0.035 |
| 5 | C1-C2-C3-C4 -118°; C2-C3-C4-C5 -179°; C3-C4-C5-N6 99°; C4-C5-C7-C8 -73°; C5-C7-C8-C9 -65° | 0.040 |

### C=CCCC(=N)S(C)(=O)=O

| conformer | shape | ΔE (eV) |
| --- | --- | --- |
| 1 | C1-C2-C3-C4 -112°; C2-C3-C4-C5 63°; C3-C4-C5-N6 -98°; C4-C5-S7-C8 176° | 0.000 |
| 2 | C1-C2-C3-C4 -117°; C2-C3-C4-C5 -178°; C3-C4-C5-N6 87°; C4-C5-S7-C8 -72°; hydrogen bond N6-H···O10 2.23 Å | 0.016 |
| 3 | C1-C2-C3-C4 -111°; C2-C3-C4-C5 -58°; C3-C4-C5-N6 101°; C4-C5-S7-C8 -176° | 0.016 |
| 4 | C1-C2-C3-C4 115°; C2-C3-C4-C5 178°; C3-C4-C5-N6 85°; C4-C5-S7-C8 -73°; hydrogen bond N6-H···O10 2.23 Å | 0.023 |
| 5 | C1-C2-C3-C4 -117°; C2-C3-C4-C5 58°; C3-C4-C5-N6 -103°; C4-C5-S7-C8 68°; hydrogen bond N6-H···O9 2.20 Å | 0.027 |

### C=CCCC(=N)c1ccc(C)cc1

| conformer | shape | ΔE (eV) |
| --- | --- | --- |
| 1 | C1-C2-C3-C4 -119°; C2-C3-C4-C5 57°; C3-C4-C5-N6 -119°; C4-C5-C7-C8 -139° | 0.000 |
| 2 | C1-C2-C3-C4 0°; C2-C3-C4-C5 -177°; C3-C4-C5-N6 -105°; C4-C5-C7-C8 10° | 0.002 |
| 3 | C1-C2-C3-C4 -119°; C2-C3-C4-C5 180°; C3-C4-C5-N6 114°; C4-C5-C7-C8 147° | 0.016 |
| 4 | C1-C2-C3-C4 6°; C2-C3-C4-C5 66°; C3-C4-C5-N6 -126°; C4-C5-C7-C8 40° | 0.022 |
| 5 | C1-C2-C3-C4 5°; C2-C3-C4-C5 66°; C3-C4-C5-N6 -127°; C4-C5-C7-C8 41° | 0.022 |